Molecules relaxed and distorted: calculated positions (Å); atoms in the order of the SMILES, hydrogens last

# F[C@H]1C=CCC[C@@H]1Oc1ccccc1

Relaxed:
Positions:
F1 -2.357 0.991 -1.593
C2 -1.565 0.022 -0.958
C3 -1.896 -1.325 -1.507
C4 -1.037 -2.045 -2.231
C5 0.325 -1.558 -2.616
C6 0.430 -0.045 -2.481
C7 -0.106 0.427 -1.146
O8 0.694 -0.178 -0.138
C9 0.689 0.365 1.115
C10 -0.041 1.488 1.494
C11 0.054 1.953 2.806
C12 0.862 1.314 3.734
C13 1.587 0.189 3.344
C14 1.502 -0.285 2.046
H15 -1.819 0.067 0.102
H16 -2.877 -1.715 -1.269
H17 -1.328 -3.036 -2.558
H18 1.074 -2.045 -1.987
H19 0.542 -1.856 -3.642
H20 -0.166 0.435 -3.260
H21 1.462 0.287 -2.593
H22 -0.039 1.514 -1.082
H23 -0.684 2.004 0.799
H24 -0.517 2.824 3.093
H25 0.926 1.682 4.748
H26 2.223 -0.319 4.055
H27 2.061 -1.153 1.726

0.456 eV higher:
Positions:
F1 -2.370 0.986 -1.587
C2 -1.567 -0.002 -0.960
C3 -1.892 -1.318 -1.492
C4 -1.062 -2.028 -2.234
C5 0.337 -1.546 -2.617
C6 0.486 -0.025 -2.484
C7 -0.094 0.417 -1.140
O8 0.670 -0.180 -0.185
C9 0.699 0.369 1.096
C10 -0.056 1.518 1.458
C11 0.066 1.984 2.800
C12 0.851 1.347 3.709
C13 1.587 0.180 3.335
C14 1.452 -0.292 2.031
H15 -1.834 0.059 0.098
H16 -2.829 -1.765 -1.254
H17 -1.321 -3.024 -2.526
H18 1.064 -2.080 -1.975
H19 0.544 -1.816 -3.650
H20 -0.122 0.454 -3.272
H21 1.455 0.298 -2.621
H22 -0.026 1.522 -1.056
H23 -0.671 1.995 0.786
H24 -0.515 2.812 3.107
H25 0.900 1.713 4.758
H26 2.229 -0.316 4.047
H27 2.021 -1.179 1.726

# N/C=C\[N+](=O)[O-]

Relaxed:
Positions:
N1 1.254 0.537 0.738
C2 0.865 -0.296 -0.236
C3 -0.394 -0.558 -0.663
N4 -1.536 0.060 -0.099
O5 -2.632 -0.236 -0.559
O6 -1.379 0.870 0.829
H7 0.549 1.051 1.239
H8 2.225 0.642 0.951
H9 1.660 -0.826 -0.743
H10 -0.612 -1.245 -1.457

2.956 eV higher:
Positions:
N1 1.154 0.459 0.729
C2 0.861 -0.270 -0.139
C3 -0.258 -0.615 -0.734
N4 -1.505 0.072 -0.227
O5 -2.643 -0.184 -0.499
O6 -1.360 0.859 0.829
H7 0.544 0.952 1.280
H8 2.348 0.692 0.848
H9 1.496 -0.721 -0.786
H10 -0.490 -1.200 -1.538

# COCCOCC(C)=O

Relaxed:
Positions:
C1 0.456 -2.219 -0.193
O2 -0.308 -1.191 0.397
C3 0.315 -0.699 1.570
C4 -0.410 0.543 2.029
O5 -0.116 1.708 1.282
C6 -0.563 1.669 -0.043
C7 0.420 1.053 -1.027
C8 -0.161 0.735 -2.379
O9 1.582 0.864 -0.755
H10 0.603 -3.049 0.505
H11 1.432 -1.840 -0.510
H12 -0.093 -2.577 -1.060
H13 1.362 -0.456 1.368
H14 0.270 -1.460 2.359
H15 -1.489 0.351 2.014
H16 -0.111 0.773 3.049
H17 -1.519 1.144 -0.131
H18 -0.722 2.704 -0.364
H19 0.634 0.489 -3.077
H20 -0.837 -0.114 -2.275
H21 -0.747 1.574 -2.758

8.715 eV higher:
Positions:
C1 0.561 -2.084 -0.120
O2 -0.281 -1.178 0.366
C3 0.393 -0.823 1.600
C4 -0.650 0.592 1.944
O5 -0.102 1.706 1.128
C6 -0.734 1.714 0.029
C7 0.427 1.158 -0.916
C8 -0.002 0.578 -2.492
O9 1.571 0.871 -0.860
H10 0.650 -3.070 0.444
H11 1.433 -1.900 -0.515
H12 0.012 -2.612 -1.022
H13 1.349 -0.442 1.469
H14 0.213 -1.413 2.307
H15 -1.618 0.457 1.883
H16 -0.069 0.643 3.078
H17 -1.368 0.938 -0.080
H18 -0.824 2.801 -0.362
H19 0.665 0.414 -2.952
H20 -0.836 -0.157 -2.086
H21 -0.651 1.427 -2.793

# NC[C@H]1C(=O)NC(=O)[C@H]1c1ccc(F)cc1

Relaxed:
Positions:
N1 -2.196 -0.437 -0.240
C2 -1.235 -0.904 -1.239
C3 -0.387 0.267 -1.738
C4 -1.328 1.367 -2.199
O5 -2.090 1.329 -3.136
N6 -1.221 2.409 -1.303
C7 -0.328 2.181 -0.265
O8 -0.205 2.889 0.701
C9 0.476 0.949 -0.650
C10 0.958 0.083 0.481
C11 2.091 -0.704 0.278
C12 2.557 -1.568 1.262
C13 1.869 -1.623 2.461
F14 2.307 -2.452 3.422
C15 0.751 -0.849 2.704
C16 0.297 0.006 1.706
H17 -3.045 -0.117 -0.688
H18 -2.458 -1.190 0.381
H19 -0.574 -1.634 -0.774
H20 -1.706 -1.376 -2.103
H21 0.212 -0.067 -2.585
H22 -1.835 3.207 -1.321
H23 1.357 1.362 -1.151
H24 2.623 -0.642 -0.663
H25 3.433 -2.182 1.114
H26 0.252 -0.914 3.660
H27 -0.575 0.615 1.884

0.611 eV higher:
Positions:
N1 -2.154 -0.460 -0.216
C2 -1.203 -0.913 -1.195
C3 -0.386 0.301 -1.765
C4 -1.304 1.369 -2.197
O5 -2.066 1.364 -3.122
N6 -1.254 2.401 -1.306
C7 -0.329 2.166 -0.260
O8 -0.209 2.872 0.681
C9 0.460 0.958 -0.653
C10 0.956 0.091 0.517
C11 2.072 -0.706 0.243
C12 2.539 -1.555 1.271
C13 1.861 -1.661 2.433
F14 2.319 -2.418 3.428
C15 0.759 -0.864 2.750
C16 0.284 -0.013 1.681
H17 -3.048 -0.103 -0.642
H18 -2.482 -1.173 0.414
H19 -0.555 -1.623 -0.781
H20 -1.733 -1.360 -2.067
H21 0.209 -0.069 -2.595
H22 -1.841 3.232 -1.339
H23 1.371 1.390 -1.154
H24 2.621 -0.653 -0.663
H25 3.467 -2.195 1.110
H26 0.249 -0.924 3.676
H27 -0.573 0.635 1.859

# CC#C[C@H]1CC[C@@H](CCl)C1=O

0.559 eV higher:
Positions:
C1 -2.022 -2.968 -0.921
C2 -1.573 -1.653 -0.907
C3 -1.228 -0.442 -0.923
C4 -0.685 0.922 -0.963
C5 -0.972 1.556 0.406
C6 0.154 1.056 1.355
C7 1.416 1.105 0.439
C8 2.464 0.048 0.691
Cl9 3.254 0.401 2.285
C10 0.835 0.885 -0.993
O11 1.491 0.743 -1.963
H12 -1.226 -3.697 -0.655
H13 -2.343 -3.286 -1.903
H14 -2.886 -3.120 -0.263
H15 -1.095 1.439 -1.789
H16 -1.958 1.402 0.823
H17 -0.842 2.706 0.320
H18 -0.054 0.051 1.624
H19 0.274 1.669 2.215
H20 1.844 2.079 0.406
H21 3.251 0.093 -0.018
H22 2.100 -0.932 0.773

Relaxed:
Positions:
C1 -2.038 -2.994 -0.929
C2 -1.576 -1.610 -0.922
C3 -1.206 -0.461 -0.939
C4 -0.714 0.917 -0.923
C5 -0.966 1.600 0.429
C6 0.160 1.067 1.323
C7 1.386 1.081 0.412
C8 2.462 0.065 0.712
Cl9 3.230 0.394 2.293
C10 0.822 0.864 -0.994
O11 1.476 0.690 -1.989
H12 -1.238 -3.668 -0.624
H13 -2.362 -3.283 -1.926
H14 -2.873 -3.126 -0.245
H15 -1.103 1.465 -1.779
H16 -1.958 1.389 0.819
H17 -0.865 2.680 0.307
H18 -0.063 0.040 1.621
H19 0.301 1.656 2.224
H20 1.834 2.079 0.405
H21 3.244 0.092 -0.039
H22 2.047 -0.939 0.768

# ClC/C=N/CC1CCC1

Relaxed:
Positions:
Cl1 1.721 2.528 -2.814
C2 0.845 3.145 -1.380
C3 0.799 2.083 -0.333
N4 -0.313 1.664 0.105
C5 -0.272 0.599 1.092
C6 -0.828 -0.670 0.486
C7 -0.754 -1.972 1.313
C8 -0.437 -2.726 0.002
C9 -0.005 -1.377 -0.614
H10 1.394 4.019 -1.041
H11 -0.159 3.418 -1.687
H12 1.760 1.693 0.017
H13 -0.886 0.903 1.943
H14 0.750 0.416 1.453
H15 -1.847 -0.494 0.138
H16 0.113 -1.958 1.976
H17 -1.632 -2.269 1.882
H18 0.297 -3.527 0.041
H19 -1.346 -3.098 -0.465
H20 -0.257 -1.176 -1.652
H21 1.061 -1.200 -0.466

7.969 eV higher:
Positions:
Cl1 1.613 2.525 -2.808
C2 0.936 2.987 -1.202
C3 0.655 2.011 -0.423
N4 -0.312 1.702 0.468
C5 -0.315 0.585 1.073
C6 -0.846 -0.631 0.422
C7 -0.745 -1.975 1.290
C8 -0.656 -2.751 0.039
C9 -0.172 -1.257 -0.604
H10 1.464 3.823 -1.124
H11 -0.127 3.430 -1.716
H12 1.727 1.618 0.122
H13 -0.811 0.924 2.032
H14 0.647 0.408 1.549
H15 -2.005 -0.352 0.151
H16 -0.076 -2.025 1.928
H17 -1.693 -2.170 1.910
H18 0.351 -3.538 0.105
H19 -1.323 -3.344 -0.646
H20 -0.118 -1.181 -1.567
H21 1.106 -1.194 -0.335

# OCC(O)(O)B(O)O

0.212 eV higher:
Positions:
O1 0.577 1.627 1.248
C2 0.818 0.223 1.251
C3 -0.133 -0.488 0.307
O4 -1.427 -0.193 0.848
O5 0.156 -1.859 0.401
B6 -0.059 0.057 -1.194
O7 0.312 1.316 -1.505
O8 -0.424 -0.801 -2.232
H9 -0.330 1.741 1.550
H10 1.844 0.077 0.925
H11 0.697 -0.200 2.250
H12 -2.096 -0.560 0.266
H13 -0.052 -2.265 -0.444
H14 0.511 1.809 -0.694
H15 -0.391 -0.453 -3.044

Relaxed:
Positions:
O1 0.577 1.627 1.248
C2 0.818 0.223 1.251
C3 -0.133 -0.488 0.307
O4 -1.427 -0.193 0.848
O5 0.156 -1.859 0.401
B6 -0.059 0.057 -1.194
O7 0.312 1.316 -1.505
O8 -0.427 -0.831 -2.163
H9 -0.330 1.741 1.550
H10 1.844 0.077 0.925
H11 0.697 -0.200 2.250
H12 -2.096 -0.560 0.266
H13 -0.052 -2.265 -0.444
H14 0.511 1.809 -0.694
H15 -0.391 -0.453 -3.044